# Reaction thermochemistry (computed, isolated molecules, 298.15 K, from a machine-learned potential, ±0.03 eV)

reaction: reaction enthalpy (eV), ΔG (eV), log10 K
Clc1cscc1Cl + ClCl ⇌ Clc1csc(Cl)c1Cl + Cl: -1.052, -1.052, 17.8
Clc1cscc1Cl + O[N+](=O)[O-] ⇌ O=[N+]([O-])c1scc(Cl)c1Cl + O: -0.928, -0.887, 15.0
C#CN1CCC(F)C1 + ClCl ⇌ C#CN1CCC(F)(Cl)C1 + Cl: -1.317, -1.282, 21.7
C#CN1CCC(F)C1 + ClCl ⇌ C#CN1CC(F)C(Cl)C1 + Cl: -1.213, -1.182, 20.0